Isomers (computed, gas phase, 298.15 K)

C10H9BrN2O3 (±0.3 kcal/mol)

isomer: relative enthalpy (kcal/mol)
O=Cn1nc(Br)c2c1[C@H]1CC[C@@]1(C(=O)O)C2: 0.0
O=Cn1nc(Br)c2c1[C@H]1CC[C@]1(C(=O)O)C2: 31.3

C10H13FN2OS (±0.7 kcal/mol)

CCc1c(S)nc(F)c(C)c1NC(C)=O: 0.0
O[C@H](c1ncns1)[C@H]1CC[C@H]2CC[C@]21F: 31.8
C=C[C@H]1CCC[C@@](F)(Cc2ncsn2)O1: 25.9

C10H12BNO5 (±0.3 kcal/mol)

COc1ccc(/C=N\OC(=O)CB(O)O)cc1: 2.1
COc1ccc(/C=N/OC(=O)CB(O)O)cc1: 0.0

C11H19NO3S (±0.7 kcal/mol)

C#C[C@]1(C)CCC[C@@H](O)[C@@H]1S(=O)(=O)NCC: 31.5
CCCO[C@]12S[C@H]1C[C@H](OC)[C@H]2NC(C)=O: 7.9
C=C[C@H]1CC[C@H]2CCC[C@@H](S(N)(=O)=O)[C@H]2O1: 0.7
CCN1CS[C@H]2CC[C@@H](C(=O)O)OCC[C@@H]21: 0.0